Distorted molecules, calculated positions (Å) and forces (eV/Å, ±0.009). Atoms in the order of the SMILES, hydrogens last

CN(Cc1ccco1)C(=O)CC1CCC1

Energy above the relaxed shape: 4.624 eV

C1: at (-0.464, 2.127, -1.281); force (-5.671, 0.451, 1.259)
N2: at (0.591, 1.324, -1.061); force (1.826, -7.107, 0.504)
C3: at (1.798, 1.925, -0.570); force (-0.217, -1.397, 1.411)
C4: at (1.740, 2.195, 0.875); force (-0.936, 3.371, -0.135)
C5: at (1.987, 1.536, 1.971); force (0.681, -0.984, 4.445)
C6: at (1.613, 2.402, 3.188); force (1.268, -3.147, -1.845)
C7: at (1.156, 3.471, 2.589); force (-2.594, 4.595, 2.999)
O8: at (1.255, 3.481, 1.297); force (-0.366, -0.728, -3.310)
C9: at (0.441, -0.119, -0.864); force (7.041, 0.060, 0.984)
O10: at (1.584, -0.754, -0.474); force (-6.001, 2.645, -1.706)
C11: at (-0.858, -0.800, -1.201); force (1.455, 2.613, -3.950)
C12: at (-0.875, -2.218, -1.014); force (3.836, -2.800, -2.383)
C13: at (-0.720, -2.690, 0.468); force (-1.589, -4.203, -5.069)
C14: at (-1.700, -3.854, -0.033); force (-0.018, -1.449, -1.040)
C15: at (-2.144, -3.072, -1.311); force (-0.612, 3.363, 3.174)
H16: at (-0.957, 2.393, -0.150); force (0.792, 0.125, -3.168)
H17: at (-1.322, 1.576, -1.930); force (1.995, 1.406, 1.577)
H18: at (-0.097, 2.952, -1.852); force (-0.453, 1.119, 0.000)
H19: at (2.667, 1.311, -0.641); force (0.220, -0.856, -0.829)
H20: at (1.889, 2.739, -1.188); force (0.769, 2.445, -0.862)
H21: at (2.422, 0.565, 2.116); force (-0.054, -0.220, -0.435)
H22: at (1.723, 2.149, 4.225); force (-0.166, 0.001, -0.004)
H23: at (0.555, 4.400, 3.064); force (1.853, -2.201, -1.267)
H24: at (-1.119, -0.473, -2.325); force (0.538, -0.771, 2.170)
H25: at (-1.528, -0.279, -0.635); force (-2.436, 1.154, 1.650)
H26: at (0.039, -2.635, -1.799); force (-2.200, 0.759, 2.578)
H27: at (-1.288, -2.149, 1.055); force (-2.432, 3.281, 3.098)
H28: at (0.123, -3.070, 0.930); force (1.972, -0.173, 0.435)
H29: at (-1.129, -4.649, -0.490); force (0.713, -0.464, 0.439)
H30: at (-2.467, -4.373, 0.561); force (0.217, 0.653, 0.155)
H31: at (-2.978, -2.349, -0.887); force (0.807, -1.486, -1.612)
H32: at (-2.265, -3.464, -2.330); force (-0.238, -0.058, 0.736)

C[S@](=O)c1ccc(N)s1

Energy above the relaxed shape: 1.164 eV

C1: at (0.869, -1.815, 2.027); force (-1.880, -4.457, 0.135)
S2: at (1.855, -1.277, 0.703); force (-3.364, -1.454, -2.854)
O3: at (2.790, -0.452, 1.345); force (3.712, 2.929, 1.893)
C4: at (0.603, -0.225, -0.141); force (2.992, -1.913, 3.580)
C5: at (0.198, -0.478, -1.346); force (-1.465, -0.200, -3.522)
C6: at (-0.772, 0.428, -1.797); force (-1.628, 2.396, 1.057)
C7: at (-1.067, 1.415, -0.789); force (0.950, -2.683, -2.205)
N8: at (-1.961, 2.442, -0.844); force (-0.365, -2.923, 1.110)
S9: at (-0.133, 1.068, 0.578); force (-0.416, 1.659, 1.717)
H10: at (1.493, -2.471, 2.700); force (-0.392, 0.445, -0.997)
H11: at (0.551, -1.061, 2.659); force (-0.711, 1.974, 0.875)
H12: at (-0.075, -2.458, 1.686); force (2.042, 1.382, 0.565)
H13: at (0.566, -1.250, -1.966); force (0.391, -0.786, -0.368)
H14: at (-1.324, 0.436, -2.737); force (0.419, -0.160, 0.177)
H15: at (-2.221, 2.641, -1.732); force (-1.030, 0.863, -3.012)
H16: at (-1.714, 3.197, -0.337); force (0.744, 2.927, 1.850)

CC(C)CC[C@H](Cl)C(C)C

Energy above the relaxed shape: 0.251 eV

C1: at (0.926, -0.517, -2.928); force (0.050, -0.768, 0.392)
C2: at (1.739, -0.933, -1.670); force (1.018, 5.736, -1.462)
C3: at (3.238, -0.681, -1.989); force (-0.395, -0.705, 0.234)
C4: at (1.360, 0.012, -0.492); force (-0.059, -0.850, -0.056)
C5: at (-0.077, -0.186, -0.032); force (-0.008, 0.065, 0.086)
C6: at (-0.442, 0.635, 1.192); force (-0.039, 0.003, -0.013)
Cl7: at (0.472, 0.017, 2.623); force (0.003, -0.002, 0.008)
C8: at (-1.941, 0.681, 1.491); force (0.039, 0.021, 0.032)
C9: at (-2.257, 1.644, 2.627); force (-0.007, -0.021, 0.011)
C10: at (-2.545, -0.691, 1.756); force (-0.012, -0.021, -0.017)
H11: at (-0.132, -0.729, -2.784); force (-0.071, 0.024, -0.106)
H12: at (1.028, 0.542, -3.178); force (0.153, -0.071, 0.240)
H13: at (1.265, -1.095, -3.788); force (-0.054, 0.014, -0.059)
H14: at (1.573, -1.895, -1.426); force (-0.561, -3.283, 0.831)
H15: at (3.846, -0.933, -1.120); force (0.101, 0.007, -0.027)
H16: at (3.456, 0.354, -2.262); force (-0.288, -0.047, 0.062)
H17: at (3.549, -1.317, -2.818); force (0.105, 0.003, -0.022)
H18: at (2.032, -0.210, 0.340); force (-0.029, 0.048, 0.071)
H19: at (1.516, 1.066, -0.750); force (0.069, -0.181, -0.215)
H20: at (-0.768, 0.111, -0.827); force (0.010, -0.008, 0.009)
H21: at (-0.257, -1.243, 0.172); force (-0.009, 0.008, 0.008)
H22: at (-0.080, 1.656, 1.067); force (-0.004, -0.003, 0.003)
H23: at (-2.385, 1.082, 0.574); force (-0.008, 0.006, -0.016)
H24: at (-1.864, 1.267, 3.571); force (0.001, 0.001, -0.004)
H25: at (-1.820, 2.627, 2.448); force (0.004, 0.009, -0.007)
H26: at (-3.334, 1.766, 2.732); force (-0.009, 0.000, 0.002)
H27: at (-2.097, -1.140, 2.642); force (-0.004, 0.000, 0.001)
H28: at (-3.617, -0.598, 1.928); force (0.008, 0.001, 0.002)
H29: at (-2.399, -1.372, 0.919); force (-0.005, 0.013, 0.010)